Effects of one substituent, calculated (isolated molecules, 298.15 K, ±2 kJ/mol)

Bond dissociation enthalpy:

substituent: molecule, product, bond dissociation enthalpy (kJ/mol)
bromo: CN(CBr)C(=O)CBr, CN([CH]Br)C(=O)CBr + [H], 401.3
H: CC(=O)N(C)CBr, CC(=O)N(C)[CH]Br + [H], 403.9
trimethylsilyl: CN(CBr)C(=O)C[Si](C)(C)C, CN([CH]Br)C(=O)C[Si](C)(C)C + [H], 404.2
methyl: CCC(=O)N(C)CBr, CCC(=O)N(C)[CH]Br + [H], 404.3
isopropyl: CC(C)CC(=O)N(C)CBr, CC(C)CC(=O)N(C)[CH]Br + [H], 404.3
ethyl: CCCC(=O)N(C)CBr, CCCC(=O)N(C)[CH]Br + [H], 404.4
tert-butyl: CN(CBr)C(=O)CC(C)(C)C, CN([CH]Br)C(=O)CC(C)(C)C + [H], 404.4
amino: CN(CBr)C(=O)CN, CN([CH]Br)C(=O)CN + [H], 404.4
hydroxy: CN(CBr)C(=O)CO, CN([CH]Br)C(=O)CO + [H], 404.6
cyclopropyl: CN(CBr)C(=O)CC1CC1, CN([CH]Br)C(=O)CC1CC1 + [H], 404.7
acetamido: CC(=O)NCC(=O)N(C)CBr, CC(=O)NCC(=O)N(C)[CH]Br + [H], 404.9
aminomethyl: CN(CBr)C(=O)CCN, CN([CH]Br)C(=O)CCN + [H], 405.0
dihydroxyboryl: CN(CBr)C(=O)CB(O)O, CN([CH]Br)C(=O)CB(O)O + [H], 405.1
hydroxymethyl: CN(CBr)C(=O)CCO, CN([CH]Br)C(=O)CCO + [H], 405.1
methoxy: COCC(=O)N(C)CBr, COCC(=O)N(C)[CH]Br + [H], 405.4
carbamoyl: CN(CBr)C(=O)CC(N)=O, CN([CH]Br)C(=O)CC(N)=O + [H], 405.6
vinyl: C=CCC(=O)N(C)CBr, C=CCC(=O)N(C)[CH]Br + [H], 405.6
ethynyl: C#CCC(=O)N(C)CBr, C#CCC(=O)N(C)[CH]Br + [H], 405.7
phenyl: CN(CBr)C(=O)Cc1ccccc1, CN([CH]Br)C(=O)Cc1ccccc1 + [H], 405.7
carboxymethyl: CN(CBr)C(=O)CCC(=O)O, CN([CH]Br)C(=O)CCC(=O)O + [H], 405.7
methoxycarbonyl: COC(=O)CC(=O)N(C)CBr, COC(=O)CC(=O)N(C)[CH]Br + [H], 405.8
methylthio: CSCC(=O)N(C)CBr, CSCC(=O)N(C)[CH]Br + [H], 405.9
4-cyanophenyl: CN(CBr)C(=O)Cc1ccc(C#N)cc1, CN([CH]Br)C(=O)Cc1ccc(C#N)cc1 + [H], 406.1
fluoro: CN(CBr)C(=O)CF, CN([CH]Br)C(=O)CF + [H], 406.1
dimethylamino: CN(C)CC(=O)N(C)CBr, CN(C)CC(=O)N(C)[CH]Br + [H], 406.2
nitro: CN(CBr)C(=O)C[N+](=O)[O-], CN([CH]Br)C(=O)C[N+](=O)[O-] + [H], 406.8
benzyl: CN(CBr)C(=O)CCc1ccccc1, CN([CH]Br)C(=O)CCc1ccccc1 + [H], 406.9
chloro: CN(CBr)C(=O)CCl, CN([CH]Br)C(=O)CCl + [H], 407.4
acetoxy: CC(=O)OCC(=O)N(C)CBr, CC(=O)OCC(=O)N(C)[CH]Br + [H], 407.8
formyl: CN(CBr)C(=O)CC=O, CN([CH]Br)C(=O)CC=O + [H], 407.8
trifluoromethyl: CN(CBr)C(=O)CC(F)(F)F, CN([CH]Br)C(=O)CC(F)(F)F + [H], 408.6
carboxy: CN(CBr)C(=O)CC(=O)O, CN([CH]Br)C(=O)CC(=O)O + [H], 408.6
methylsulfonyl: CN(CBr)C(=O)CS(C)(=O)=O, CN([CH]Br)C(=O)CS(C)(=O)=O + [H], 409.4
cyano: CN(CBr)C(=O)CC#N, CN([CH]Br)C(=O)CC#N + [H], 410.9

Deprotonation enthalpy:

substituent: molecule, product, deprotonation enthalpy (kJ/mol)
methylsulfinyl: CS(=O)c1ccc(-c2ccc(Cl)cc2)[nH]1, CS(=O)c1ccc(-c2ccc(Cl)cc2)[n-]1, 1392.5
bromo: Clc1ccc(-c2ccc(Br)[nH]2)cc1, Clc1ccc(-c2ccc(Br)[n-]2)cc1, 1396.5
2-hydroxyethyl: OCCc1ccc(-c2ccc(Cl)cc2)[nH]1, OCCc1ccc(-c2ccc(Cl)cc2)[n-]1, 1408.6
tert-butyl: CC(C)(C)c1ccc(-c2ccc(Cl)cc2)[nH]1, CC(C)(C)c1ccc(-c2ccc(Cl)cc2)[n-]1, 1433.2
isopropyl: CC(C)c1ccc(-c2ccc(Cl)cc2)[nH]1, CC(C)c1ccc(-c2ccc(Cl)cc2)[n-]1, 1436.3
H: Clc1ccc(-c2ccc[nH]2)cc1, Clc1ccc(-c2ccc[n-]2)cc1, 1441.8

carboxy: O=C(O)C(O)C(=O)CO, O=C(O)[C-](O)C(=O)CO, 1357.1
cyano: N#CC(O)C(=O)CO, N#C[C-](O)C(=O)CO, 1361.2
acetyl: CC(=O)C(O)C(=O)CO, CC(=O)[C-](O)C(=O)CO, 1381.1
4-(trifluoromethyl)phenyl: O=C(CO)C(O)c1ccc(C(F)(F)F)cc1, O=C(CO)[C-](O)c1ccc(C(F)(F)F)cc1, 1383.8
2-thienyl: O=C(CO)C(O)c1cccs1, O=C(CO)[C-](O)c1cccs1, 1408.9
trifluoromethyl: O=C(CO)C(O)C(F)(F)F, O=C(CO)[C-](O)C(F)(F)F, 1411.9
4-fluorophenyl: O=C(CO)C(O)c1ccc(F)cc1, O=C(CO)[C-](O)c1ccc(F)cc1, 1414.3
dihydroxyboryl: O=C(CO)C(O)B(O)O, O=C(CO)[C-](O)B(O)O, 1414.5
4-methylphenyl: Cc1ccc(C(O)C(=O)CO)cc1, Cc1ccc([C-](O)C(=O)CO)cc1, 1427.0
fluoromethyl: O=C(CO)C(O)CF, O=C(CO)[C-](O)CF, 1439.1
isopropenyl: C=C(C)C(O)C(=O)CO, C=C(C)[C-](O)C(=O)CO, 1440.1
trifluoromethoxy: O=C(CO)C(O)OC(F)(F)F, O=C(CO)[C-](O)OC(F)(F)F, 1451.4
benzyl: O=C(CO)C(O)Cc1ccccc1, O=C(CO)[C-](O)Cc1ccccc1, 1467.1
phenoxy: O=C(CO)C(O)Oc1ccccc1, O=C(CO)[C-](O)Oc1ccccc1, 1468.7
H: O=C(CO)CO, O=C([CH-]O)CO, 1478.4
ethyl: CCC(O)C(=O)CO, CC[C-](O)C(=O)CO, 1478.8
methoxy: COC(O)C(=O)CO, CO[C-](O)C(=O)CO, 1496.8